**Effects of one substituent, calculated (isolated molecules, 298.15 K, from a machine-learned potential, ±2 kJ/mol)**

**Bond dissociation enthalpy**

{"substituent": "4-aminophenyl", "molecule": "C=CC(C=O)OC(=O)Cc1ccc(N)cc1", "product": "C=C[CH]C=O + Nc1ccc(CC([O])=O)cc1", "bond_dissociation_enthalpy_kj_per_mol": 280.5}
{"substituent": "H", "molecule": "C=CC(C=O)OC(C)=O", "product": "C=C[CH]C=O + CC([O])=O", "bond_dissociation_enthalpy_kj_per_mol": 281.7}
{"substituent": "propynyl", "molecule": "C=CC(C=O)OC(=O)CC#CC", "product": "C=C[CH]C=O + CC#CCC([O])=O", "bond_dissociation_enthalpy_kj_per_mol": 282.1}
{"substituent": "propargyl", "molecule": "C#CCCC(=O)OC(C=C)C=O", "product": "C#CCCC([O])=O + C=C[CH]C=O", "bond_dissociation_enthalpy_kj_per_mol": 286.6}
{"substituent": "2-hydroxyethyl", "molecule": "C=CC(C=O)OC(=O)CCCO", "product": "C=C[CH]C=O + [O]C(=O)CCCO", "bond_dissociation_enthalpy_kj_per_mol": 288.7}
{"substituent": "hydroxymethyl", "molecule": "C=CC(C=O)OC(=O)CCO", "product": "C=C[CH]C=O + [O]C(=O)CCO", "bond_dissociation_enthalpy_kj_per_mol": 290.8}

{"substituent": "2-thienyl", "molecule": "COC(=O)CC(CC=O)c1cccs1", "product": "COC(=O)C[CH]c1cccs1 + [CH2]C=O", "bond_dissociation_enthalpy_kj_per_mol": 281.2}
{"substituent": "cyano", "molecule": "COC(=O)CC(C#N)CC=O", "product": "COC(=O)C[CH]C#N + [CH2]C=O", "bond_dissociation_enthalpy_kj_per_mol": 310.3}
{"substituent": "acetamido", "molecule": "COC(=O)CC(CC=O)NC(C)=O", "product": "COC(=O)C[CH]NC(C)=O + [CH2]C=O", "bond_dissociation_enthalpy_kj_per_mol": 320.1}
{"substituent": "carboxy", "molecule": "COC(=O)CC(CC=O)C(=O)O", "product": "COC(=O)C[CH]C(=O)O + [CH2]C=O", "bond_dissociation_enthalpy_kj_per_mol": 321.5}
{"substituent": "methoxy", "molecule": "COC(=O)CC(CC=O)OC", "product": "CO[CH]CC(=O)OC + [CH2]C=O", "bond_dissociation_enthalpy_kj_per_mol": 330.3}
{"substituent": "H", "molecule": "COC(=O)CCCC=O", "product": "[CH2]CC(=O)OC + [CH2]C=O", "bond_dissociation_enthalpy_kj_per_mol": 350.1}
{"substituent": "difluoromethyl", "molecule": "COC(=O)CC(CC=O)C(F)F", "product": "COC(=O)C[CH]C(F)F + [CH2]C=O", "bond_dissociation_enthalpy_kj_per_mol": 351.7}

**Proton affinity**

{"substituent": "trifluoromethyl", "molecule": "CC(=O)Oc1ccc(C(F)(F)F)nn1", "product": "CC(=O)Oc1ccc(C(F)(F)F)n[nH+]1", "proton_affinity_kj_per_mol": 898.4}
{"substituent": "methylsulfonyl", "molecule": "CC(=O)Oc1ccc(S(C)(=O)=O)nn1", "product": "CC(=O)Oc1ccc(S(C)(=O)=O)n[nH+]1", "proton_affinity_kj_per_mol": 900.7}
{"substituent": "fluoro", "molecule": "CC(=O)Oc1ccc(F)nn1", "product": "CC(=O)Oc1ccc(F)n[nH+]1", "proton_affinity_kj_per_mol": 907.1}
{"substituent": "formyl", "molecule": "CC(=O)Oc1ccc(C=O)nn1", "product": "CC(=O)Oc1ccc(C=O)n[nH+]1", "proton_affinity_kj_per_mol": 908.8}
{"substituent": "carbamoyl", "molecule": "CC(=O)Oc1ccc(C(N)=O)nn1", "product": "CC(=O)Oc1ccc(C(N)=O)n[nH+]1", "proton_affinity_kj_per_mol": 916.2}
{"substituent": "acetyl", "molecule": "CC(=O)Oc1ccc(C(C)=O)nn1", "product": "CC(=O)Oc1ccc(C(C)=O)n[nH+]1", "proton_affinity_kj_per_mol": 920.1}
{"substituent": "ethynyl", "molecule": "C#Cc1ccc(OC(C)=O)nn1", "product": "C#Cc1ccc(OC(C)=O)[nH+]n1", "proton_affinity_kj_per_mol": 929.7}
{"substituent": "H", "molecule": "CC(=O)Oc1cccnn1", "product": "CC(=O)Oc1cccn[nH+]1", "proton_affinity_kj_per_mol": 931.9}
{"substituent": "methoxy", "molecule": "COc1ccc(OC(C)=O)nn1", "product": "COc1ccc(OC(C)=O)[nH+]n1", "proton_affinity_kj_per_mol": 946.7}
{"substituent": "methyl", "molecule": "CC(=O)Oc1ccc(C)nn1", "product": "CC(=O)Oc1ccc(C)n[nH+]1", "proton_affinity_kj_per_mol": 947.1}
{"substituent": "cyclopropyl", "molecule": "CC(=O)Oc1ccc(C2CC2)nn1", "product": "CC(=O)Oc1ccc(C2CC2)n[nH+]1", "proton_affinity_kj_per_mol": 953.0}
{"substituent": "tert-butyl", "molecule": "CC(=O)Oc1ccc(C(C)(C)C)nn1", "product": "CC(=O)Oc1ccc(C(C)(C)C)n[nH+]1", "proton_affinity_kj_per_mol": 955.9}